One bond to hydrogen stretched or pressed, calculated positions (Å) and forces (kcal/mol/Å, ±0.2). Atoms in the order of the SMILES, hydrogens last

molecule	bond	relaxed length (Å)	length (Å)	force on H, away from its neighbour (kcal/mol/Å)	energy above the relaxed shape (kcal/mol)
C[C@@H](C#N)[C@@H]1CO1	C1–H10	1.089	1.197	-61.4	3.7

C[C@@H](C#N)[C@@H]1CO1:

atom	x (Å)	y (Å)	z (Å)	Fx (kcal/mol/Å)	Fy (kcal/mol/Å)	Fz (kcal/mol/Å)
C1	0.412	-1.693	-0.412	-50.0	-22.6	-1.5
C2	0.286	-0.174	-0.519	-2.6	-0.9	-0.7
C3	-0.382	0.214	-1.767	-0.3	-0.1	-0.5
N4	-0.932	0.511	-2.740	0.4	-0.1	0.7
C5	-0.475	0.393	0.656	0.5	0.6	0.6
C6	-0.121	1.683	1.235	0.0	0.2	-0.2
O7	0.274	0.455	1.863	-0.1	-0.3	0.2
H8	0.998	-2.093	-1.236	-2.0	-1.0	-0.4
H9	0.900	-1.942	0.527	-1.8	-1.1	0.6
H10	-0.670	-2.205	-0.435	55.6	26.0	1.3
H11	1.279	0.278	-0.519	0.5	-0.3	0.2
H12	-1.490	0.027	0.772	-0.3	-0.2	-0.1
H13	0.690	2.251	0.798	-0.1	0.0	0.1
H14	-0.868	2.250	1.774	0.2	-0.2	-0.1